Proton affinities (calculated, gas phase, 298.15 K, from a machine-learned potential, ±0.5 kcal/mol)

**C=CC1CC1P(C)C**

ion formed,atom,proton affinity (kcal/mol)
C=CC1CC1[PH+](C)C,P,231.2

**C=CC1CC1S(C)(=O)=O**

ion formed,atom,proton affinity (kcal/mol)
C=CC1CC1S(C)(=O)=[OH+],O,198.4

**C=CC1CC1SC**

ion formed,atom,proton affinity (kcal/mol)
C=CC1CC1[SH+]C,S,202.2